# Isomers of C5H5NO3 (computed, isolated molecules, 298.15 K, from a machine-learned potential, ±0.4 kcal/mol)

isomer	enthalpy above the lowest of these (kcal/mol)
COC(=O)c1ccno1	36.0
Oc1cc([C@H]2CO2)no1	64.9
O=Cc1cc(CO)on1	47.9
O=C(O)Cc1ccon1	22.3
CC(=O)Oc1cnco1	12.1
CC(=O)Oc1ccon1	34.7
COC(=O)c1cnco1	11.7
Nc1ccc(C(=O)O)o1	0.0